## Reaction energies (calculated, isolated molecules, 298.15 K, ±0.4 to 1 kcal/mol)

| reaction | type | ΔH (kcal/mol) |
| --- | --- | --- |
| CS(=O)(=O)C(O)C(=O)OCc1ccccc1 + O -> CS(=O)(=O)C(O)C(=O)O + OCc1ccccc1 | hydrolysis of the C(=O)-O bond | 5.2 |
| CS(=O)(=O)C(O)C(=O)OCc1ccccc1 + O[N+](=O)[O-] -> CS(=O)(=O)C(O)C(=O)OCc1cccc([N+](=O)[O-])c1 + O | nitration of the aromatic ring with nitric acid | -30.4 |
| CS(=O)(=O)C(O)C(=O)OCc1ccccc1 + ClCl -> CS(=O)(=O)C(O)C(=O)OCc1ccc(Cl)cc1 + Cl | chlorination of the aromatic ring | -29.4 |
| CS(=O)(=O)C(O)C(=O)OCc1ccccc1 + C -> CC(O)S(C)(=O)=O + O=COCc1ccccc1 | exchange of groups with methane | 3.9 |
| CS(=O)(=O)C(O)C(=O)OCc1ccccc1 -> CS(=O)(=O)C(=O)C(=O)OCc1ccccc1 + [H][H] | loss of hydrogen from the alcohol | 30.5 |
| CS(=O)(=O)C(O)C(=O)OCc1ccccc1 + ClCl -> CS(=O)(=O)C(O)C(=O)OC(Cl)c1ccccc1 + Cl | chlorination of a saturated carbon | -27.6 |
| CS(=O)(=O)C(O)C(=O)OCc1ccccc1 + ClCl -> CS(=O)(=O)C(O)C(=O)OCc1cccc(Cl)c1 + Cl | chlorination of the aromatic ring | -28.7 |
| CS(=O)(=O)C(O)C(=O)OCc1ccccc1 + ClCl -> O=C(OCc1ccccc1)C(O)S(=O)(=O)CCl + Cl | chlorination of a saturated carbon | -22.8 |
| CN(C)C(N)C(=O)NCC#N + C -> CC(N)N(C)C + N#CCNC=O | exchange of groups with methane | 12.4 |
| CN(C)C(N)C(=O)NCC#N + ClCl -> CN(C)C(N)C(=O)NC(Cl)C#N + Cl | chlorination of a saturated carbon | -25.6 |
| CN(C)C(N)C(=O)NCC#N + C -> CC#N + CNC(=O)C(N)N(C)C | exchange of groups with methane | -0.8 |
| CN(C)C(N)C(=O)NCC#N + ClCl -> CN(CCl)C(N)C(=O)NCC#N + Cl | chlorination of a saturated carbon | -31.1 |
| CN(C)C(N)C(=O)NCC#N + O -> CN(C)C(N)C(=O)O + N#CCN | hydrolysis of the C(=O)-N bond | 8.3 |
| CN(C)C(N)C(=O)NCC#N + O -> CN(C)C(N)C(=O)NCC(N)=O | addition of water to the C≡N bond | -22.7 |
| C#CC(C)Br + C -> C#C + CC(C)Br | exchange of groups with methane | 2.7 |
| C#CC(C)Br + ClCl -> C#CC(Br)CCl + Cl | chlorination of a saturated carbon | -26.4 |
| C#CC(C)Br + Cl -> C#CC(C)Cl + Br | exchange of bromine for chlorine | 2.4 |
| C#CC(C)Br + C -> C#CCBr + CC | exchange of groups with methane | 5.4 |
| C#CC(C)Br + N -> C#CC(C)N + Br | exchange of bromine for amino | 2.7 |
| C#CC(C)Br + [H][H] -> C=CC(C)Br | hydrogenation of the C#C bond to C=C | -43.5 |
| C#CC(C)Br + ClCl -> C#CC(C)(Cl)Br + Cl | chlorination of a saturated carbon | -24.3 |
| C#CC(C)Br -> C#CC=C + Br | loss of hydrogen bromide | 14.4 |